**Torsional profiles of Oc1c[nH]c2ccccc12 (computed, isolated molecules, the rest relaxed at each angle, atoms numbered as in the SMILES, hydrogens last, ±0.004 eV)**

H11-O1-C2-C3 angle (degrees): energy (eV)
- -150: 0.003
- -120: 0.020
- -90: 0.040
- -60: 0.042
- -30: 0.022
- 0: 0.009
- 30: 0.022
- 60: 0.042
- 90: 0.040
- 120: 0.020
- 150: 0.003
- 180: 0.000